Bonds broken and formed, calculated (gas phase, 298.15 K, bond dissociation enthalpies in kJ/mol, from a machine-learned potential, ±2 kJ/mol)

N#CCC1C=CCCC1 + ammonia (N) -> N#CCN + cyclohexene (C1=CCCCC1); broken C-C in N#CCC1C=CCCC1 284.1, N-H in ammonia (N) 448.6; formed C-N in N#CCN 325.7, C-H in cyclohexene (C1=CCCCC1) 351.1; ΔH 732.7 - 676.8 = 55.9 kJ/mol

NC(=O)C1C=CCCC1 + chlorine (ClCl) -> hydrogen chloride (Cl) + NC(=O)C1C=CCC(Cl)C1; broken H-C in NC(=O)C1C=CCCC1 412.9, Cl-Cl in chlorine (ClCl) 242.0; formed H-Cl in hydrogen chloride (Cl) 431.1, C-Cl in NC(=O)C1C=CCC(Cl)C1 354.4; ΔH 654.9 - 785.5 = -130.6 kJ/mol

NC(=O)C1CCC=CC1Cc1ccccc1 + chlorine (ClCl) -> NC(=O)C1(Cl)CCC=CC1Cc1ccccc1 + hydrogen chloride (Cl); broken C-H in NC(=O)C1CCC=CC1Cc1ccccc1 381.1, Cl-Cl in chlorine (ClCl) 242.0; formed C-Cl in NC(=O)C1(Cl)CCC=CC1Cc1ccccc1 324.9, H-Cl in hydrogen chloride (Cl) 431.1; ΔH 623.1 - 756.0 = -132.9 kJ/mol

NCC1C=CCCC1 + water (O) -> OCC1C=CCCC1 + ammonia (N); broken C-N in NCC1C=CCCC1 360.4, O-H in water (O) 496.4; formed C-O in OCC1C=CCCC1 398.7, N-H in ammonia (N) 448.6; ΔH 856.8 - 847.3 = 9.5 kJ/mol